**Calculated electron affinities of radicals (isolated molecules, 298.15 K, from a machine-learned potential, ±0.019 eV)**

radical: anion | electron affinity (eV)
N#CC1=NN=C[N]1: N#Cc1nnc[n-]1 | 4.301